Conformers of C=CO[C@H](/C=C\[Si](C)(C)C)C(C)=O, calculated (isolated molecules, atoms numbered as in the SMILES, hydrogens last, from a machine-learned potential, ±0.1 kcal/mol)

| conformer | shape | relative energy (kcal/mol) |
| --- | --- | --- |
| 1 | C1-C2-O3-C4 -2°; C2-O3-C4-C5 -169°; O3-C4-C5-C6 133°; C5-C6-Si7-C8 -174°; O3-C4-C11-C12 37° | 0.00 |
| 2 | C1-C2-O3-C4 0°; C2-O3-C4-C5 -168°; O3-C4-C5-C6 117°; C5-C6-Si7-C8 -175°; O3-C4-C11-C12 -160° | 2.11 |
| 3 | C1-C2-O3-C4 3°; C2-O3-C4-C5 -74°; O3-C4-C5-C6 147°; C5-C6-Si7-C8 46°; O3-C4-C11-C12 -33° | 2.16 |
| 4 | C1-C2-O3-C4 -163°; C2-O3-C4-C5 -170°; O3-C4-C5-C6 134°; C5-C6-Si7-C8 -56°; O3-C4-C11-C12 39° | 2.29 |